Electron affinities of radicals (calculated, gas phase, 298.15 K, machine-learned potential, ±2 kJ/mol):

| radical | anion | electron affinity (kJ/mol) |
| --- | --- | --- |
| [O]S(=O)(=O)OCCF | O=S(=O)([O-])OCCF | 479.3 |
| CN(C)CS[CH]C(N)=O | CN(C)CS[CH-]C(N)=O | 168.0 |
| CN(C)CSCC([NH])=O | CN(C)CSCC([NH-])=O | 287.8 |
| COCC([O])(C#N)CCN | COCC([O-])(C#N)CCN | 283.0 |